## Bond strengths (calculated, gas phase, 298.15 K, machine-learned potential, ±0.5 kcal/mol)

### OC1C=CC(c2ccccc2)C=C1

bond: radicals formed, bond dissociation enthalpy (kcal/mol)
C-H: OC1C=C[C](c2ccccc2)C=C1 + hydrogen atom ([H]), 70.7
C-O: hydroxyl radical ([OH]) + [CH]1C=CC(c2ccccc2)C=C1, 71.4
C-H: O[C]1C=CC(c2ccccc2)C=C1 + hydrogen atom ([H]), 72.8
C-C: OC1C=C[CH]C=C1 + phenyl radical ([c]1ccccc1), 78.5
O-H: [O]C1C=CC(c2ccccc2)C=C1 + hydrogen atom ([H]), 106.7
C-H: OC1C=[C]C(c2ccccc2)C=C1 + hydrogen atom ([H]), 110.2
C-H: OC1[C]=CC(c2ccccc2)C=C1 + hydrogen atom ([H]), 110.9
C-H: OC1C=CC(c2c[c]ccc2)C=C1 + hydrogen atom ([H]), 112.5
C-H: OC1C=CC(c2[c]cccc2)C=C1 + hydrogen atom ([H]), 112.6
C-H: OC1C=CC(c2cc[c]cc2)C=C1 + hydrogen atom ([H]), 112.9

### OC1C=CC(c2cccs2)C=C1

C-H: OC1C=C[C](c2cccs2)C=C1 + hydrogen atom ([H]), 67.6
C-O: hydroxyl radical ([OH]) + [CH]1C=CC(c2cccs2)C=C1, 71.6
C-H: O[C]1C=CC(c2cccs2)C=C1 + hydrogen atom ([H]), 72.9
C-C: OC1C=C[CH]C=C1 + [c]1cccs1, 83.4
O-H: [O]C1C=CC(c2cccs2)C=C1 + hydrogen atom ([H]), 106.7
C-H: OC1C=[C]C(c2cccs2)C=C1 + hydrogen atom ([H]), 110.5
C-H: OC1[C]=CC(c2cccs2)C=C1 + hydrogen atom ([H]), 110.9
C-H: OC1C=CC(c2c[c]cs2)C=C1 + hydrogen atom ([H]), 115.3
C-H: OC1C=CC(c2[c]ccs2)C=C1 + hydrogen atom ([H]), 115.5
C-H: OC1C=CC(c2cc[c]s2)C=C1 + hydrogen atom ([H]), 117.5

### OC1C=CCC=C1

C-O: hydroxyl radical ([OH]) + [CH]1C=CCC=C1, 71.5
C-H: O[C]1C=CCC=C1 + hydrogen atom ([H]), 73.2
C-H: OC1C=C[CH]C=C1 + hydrogen atom ([H]), 76.3
O-H: [O]C1C=CCC=C1 + hydrogen atom ([H]), 106.7
C-H: OC1C=[C]CC=C1 + hydrogen atom ([H]), 109.6
C-H: OC1[C]=CCC=C1 + hydrogen atom ([H]), 111.1

### OCC1C=CC(F)C=C1

C-C: [CH2]O + FC1C=C[CH]C=C1, 62.9
C-H: OC[C]1C=CC(F)C=C1 + hydrogen atom ([H]), 75.9
C-H: OCC1C=C[C](F)C=C1 + hydrogen atom ([H]), 76.0
C-F: OCC1C=C[CH]C=C1 + fluorine atom ([F]), 89.2
C-H: O[CH]C1C=CC(F)C=C1 + hydrogen atom ([H]), 95.2
C-O: hydroxyl radical ([OH]) + [CH2]C1C=CC(F)C=C1, 95.5
O-H: [O]CC1C=CC(F)C=C1 + hydrogen atom ([H]), 105.4
C-H: OCC1[C]=CC(F)C=C1 + hydrogen atom ([H]), 110.1
C-H: OCC1C=[C]C(F)C=C1 + hydrogen atom ([H]), 111.5